Geometry, computed (gas phase, Å, at the energy minimum)

32
C12H13N3O3S
N 2.07 3.11 1.82
H -2.00 -2.31 2.92
C 0.01 -1.75 -0.40
H -1.33 1.36 -0.13
H -2.05 -3.45 0.66
N 1.41 3.06 -1.61
C -1.25 -2.13 2.15
O -1.05 3.04 -2.00
C 0.80 -0.31 -2.19
C -1.62 -0.89 1.35
C 0.04 0.72 -1.65
H -2.66 -0.97 1.03
C -0.73 0.54 -0.51
H -1.56 0.01 1.97
H 0.99 -3.20 0.81
H 1.35 -2.36 -1.96
O 0.54 2.20 -3.73
C 0.04 -3.11 0.26
H 2.29 2.75 -2.00
O 0.44 3.69 0.43
C 1.47 3.13 -0.24
S 0.11 2.32 -2.38
H 0.26 4.01 2.49
N 2.45 2.76 0.52
H -0.96 -4.24 1.79
H -0.29 -1.97 2.67
C -1.12 -3.33 1.23
H 0.06 -3.88 -0.51
C 0.77 -1.54 -1.55
C -0.75 -0.71 0.13
C 0.90 3.63 1.71
H 1.38 -0.15 -3.09

Structure: O=S(=O)(Nc1nnco1)c1ccc2c(c1)CCCC2

49
C16H25N3O3S2
S -0.42 1.61 -3.58
C -1.55 -0.76 -0.18
H 1.06 2.67 1.65
H 4.56 1.45 1.04
H 3.81 3.02 1.11
H 2.96 0.43 2.41
H -2.08 -3.86 2.12
C -0.06 -0.73 -0.54
C 2.79 1.50 2.24
H 0.30 1.38 -0.45
N 0.13 -0.36 -5.13
C -1.31 0.13 -3.52
C -0.98 0.69 1.82
H 3.19 2.01 3.12
S -2.52 0.45 -1.14
N -0.92 -0.78 -4.36
H -1.82 -1.57 3.16
O -3.88 0.30 -0.77
C 0.52 0.58 1.51
C -2.30 -2.95 1.56
C 2.93 1.71 -0.33
C 2.17 0.39 -0.46
C 0.50 0.85 -4.83
C -1.53 -1.76 2.13
C -1.90 -3.14 0.12
O -2.15 -1.96 -0.65
N -2.41 -0.09 -2.70
C 1.28 1.73 2.17
H 0.05 -0.82 -1.62
H -1.36 1.62 1.38
H 2.23 2.52 -0.55
H -0.84 -3.41 0.04
H 2.69 -0.42 0.07
H 2.16 0.09 -1.52
H -1.12 0.77 2.90
H -2.81 -1.01 -2.83
H -0.46 -2.00 2.13
H -2.48 -3.91 -0.37
H 0.38 -1.63 -0.11
C 0.71 0.48 -0.00
H 1.33 1.34 -5.32
O -1.88 1.73 -1.13
C -1.80 -0.50 1.31
H -3.37 -2.76 1.62
H 0.90 -0.34 1.96
H 3.70 1.77 -1.10
C 3.59 1.95 1.02
H -2.87 -0.27 1.42
H 0.89 1.85 3.18

Structure: O=S(=O)(Nc1nncs1)[C@@]12C[C@@H]3CCCCC[C@H]3C[C@@H]1CCCO2

37
C9H16N8O2S2
O -1.14 -0.71 -2.14
C 1.88 -0.75 0.64
H -1.83 2.22 0.68
H 1.94 -0.99 -2.55
H 1.27 1.49 -1.15
H -0.50 -0.78 4.03
C 0.93 0.02 -4.13
N 2.33 -1.59 -4.52
H -1.41 -2.74 3.02
N 1.86 -1.15 -5.63
H -2.95 -1.95 2.71
N 1.76 -0.85 -3.54
N -0.95 1.87 2.56
H 0.54 -1.30 -0.79
N 0.21 0.99 -3.44
C -0.83 2.21 1.12
N 1.26 -0.58 -0.69
C -1.44 -0.59 3.51
H -0.04 1.99 3.01
H -0.38 3.19 0.99
C 0.57 0.72 -0.79
H -2.24 0.49 1.93
N 0.96 -0.14 -5.43
C -0.34 -0.18 1.39
C -1.88 -1.82 2.68
S -1.45 -1.56 0.87
H 0.82 -1.68 2.12
C 0.06 1.07 0.60
H 1.00 1.32 1.10
H 2.62 0.04 0.75
H -2.20 -0.33 4.25
O -1.56 1.74 -1.93
S -0.67 0.63 -2.08
H 2.41 -1.70 0.64
H -0.27 1.65 -4.04
N 0.95 -0.73 1.80
C -1.28 0.46 2.44

Structure: O=S(=O)(Nc1nnn[nH]1)[C@@H]1NCN[C@@]23SCC[C@H]2NC[C@H]13